Reaction energies (calculated, gas phase, 298.15 K, ±0.03 eV)

reaction	type	ΔH (eV)
NC(=O)C(CCCl)CC1CC1 + ClCl → NC(=O)C(CCCl)CC1(Cl)CC1 + Cl	chlorination of a saturated carbon	-1.319
NC(=O)C(CCCl)CC1CC1 + [H][H] → CCCCC(CCCl)C(N)=O	opening of the three-membered ring with hydrogen	-1.464